A distorted molecule, computed positions (Å) and forces (eV/Å, ±0.009). Atoms in the order of the SMILES, hydrogens last

NC[C@H]1CCC[C@H]1OO

Energy above the relaxed shape: 5.427 eV

N1: at (1.597, 1.847, -0.944); force (-11.099, -1.322, -4.779)
C2: at (0.364, 1.636, -0.007); force (7.860, -3.386, 2.275)
C3: at (0.399, 0.201, 0.474); force (3.393, -1.942, -2.573)
C4: at (-0.382, -0.083, 1.622); force (-4.352, -4.409, -7.347)
C5: at (-1.168, -1.440, 1.239); force (3.466, -1.294, 4.292)
C6: at (-1.291, -1.406, -0.228); force (-4.683, 0.087, 2.239)
C7: at (-0.024, -0.872, -0.519); force (-0.621, 2.603, -5.841)
O8: at (-0.306, -0.263, -1.908); force (2.293, -0.101, 1.255)
O9: at (1.021, -0.170, -2.551); force (-2.603, -5.996, -2.329)
H10: at (1.401, 2.770, -1.174); force (-0.055, 2.073, -1.373)
H11: at (2.291, 1.921, -0.460); force (10.281, 0.471, 7.189)
H12: at (-0.342, 1.743, -0.628); force (-5.982, 1.481, -3.751)
H13: at (0.479, 2.161, 0.899); force (-0.475, 1.531, 0.574)
H14: at (1.402, -0.207, 0.589); force (0.796, 1.158, 0.562)
H15: at (-1.052, 0.618, 1.598); force (-4.391, 3.927, 0.587)
H16: at (-0.026, -0.144, 2.452); force (4.625, -0.619, 9.374)
H17: at (-0.449, -2.357, 1.731); force (-1.628, 2.122, -1.844)
H18: at (-1.996, -1.520, 1.881); force (-1.593, -0.141, 0.311)
H19: at (-1.713, -2.323, -0.598); force (0.829, -0.545, -0.723)
H20: at (-2.104, -0.683, -0.426); force (0.348, 0.121, -0.117)
H21: at (0.554, -1.712, -0.718); force (2.221, -0.795, -0.095)
H22: at (1.407, 0.603, -2.350); force (1.371, 4.977, 2.116)

Bond to hydrogen, length, relaxed length, force on H away from its neighbour:
N1–H10 0.971 1.012 2.306
N1–H11 0.849 1.012 12.538
C2–H12 0.946 1.091 7.092
C2–H13 1.053 1.095 1.205
C3–H14 1.089 1.093 0.359
C4–H15 0.970 1.093 5.856
C4–H16 0.905 1.088 10.456
C5–H17 1.265 1.093 -3.181
C5–H18 1.051 1.088 1.456
C6–H19 1.075 1.087 0.388
C6–H20 1.106 1.092 -0.156
C7–H21 1.039 1.091 1.897
O9–H22 0.887 0.984 5.413